Calculated conformers (isolated molecules, atoms numbered as in the SMILES, hydrogens last, ±0.4 kJ/mol)

FC(F)CCOC(F)(F)F

conformer: shape, ΔE (kJ/mol)
1: F1-C2-C4-C5 -61°; C2-C4-C5-O6 -63°; C4-C5-O6-C7 -179°; C5-O6-C7-F8 60°, 0.00
2: F1-C2-C4-C5 63°; C2-C4-C5-O6 61°; C4-C5-O6-C7 103°; C5-O6-C7-F8 -56°, 3.35
3: F1-C2-C4-C5 -59°; C2-C4-C5-O6 -180°; C4-C5-O6-C7 180°; C5-O6-C7-F8 60°, 3.74
4: F1-C2-C4-C5 58°; C2-C4-C5-O6 -176°; C4-C5-O6-C7 -102°; C5-O6-C7-F8 177°, 6.46
5: F1-C2-C4-C5 61°; C2-C4-C5-O6 -79°; C4-C5-O6-C7 177°; C5-O6-C7-F8 -61°, 9.20

FC(F)CCS

1: F1-C2-C4-C5 62°; C2-C4-C5-S6 64°; C4-C5-S6-H12 66°, 0.00
2: F1-C2-C4-C5 -176°; C2-C4-C5-S6 -63°; C4-C5-S6-H12 80°, 0.93
3: F1-C2-C4-C5 -58°; C2-C4-C5-S6 179°; C4-C5-S6-H12 67°, 1.72
4: F1-C2-C4-C5 -179°; C2-C4-C5-S6 -70°; C4-C5-S6-H12 169°, 3.95
5: F1-C2-C4-C5 -59°; C2-C4-C5-S6 -180°; C4-C5-S6-H12 179°, 4.39

FC(F)CCc1ccc(C(F)(F)F)cc1

1: F1-C2-C4-C5 -177°; C2-C4-C5-C6 -62°; C4-C5-C6-C7 104°; C8-C9-C10-F11 151°, 0.00
2: F1-C2-C4-C5 59°; C2-C4-C5-C6 -180°; C4-C5-C6-C7 90°; C8-C9-C10-F11 151°, 0.89
3: F1-C2-C4-C5 -65°; C2-C4-C5-C6 72°; C4-C5-C6-C7 -106°; C8-C9-C10-F11 -80°, 6.89
4: F1-C2-C4-C5 -63°; C2-C4-C5-C6 74°; C4-C5-C6-C7 -106°; C8-C9-C10-F11 56°, 7.06
5: F1-C2-C4-C5 -59°; C2-C4-C5-C6 -77°; C4-C5-C6-C7 -69°; C8-C9-C10-F11 76°, 7.11

FCCCC1CC1

1: F1-C2-C3-C4 59°; C2-C3-C4-C5 62°; C3-C4-C5-C6 -159°, 0.00
2: F1-C2-C3-C4 63°; C2-C3-C4-C5 -179°; C3-C4-C5-C6 -155°, 0.77
3: F1-C2-C3-C4 -60°; C2-C3-C4-C5 -63°; C3-C4-C5-C6 -79°, 1.71
4: F1-C2-C3-C4 -68°; C2-C3-C4-C5 72°; C3-C4-C5-C6 151°, 4.73
5: F1-C2-C3-C4 -75°; C2-C3-C4-C5 63°; C3-C4-C5-C6 -162°, 7.63

FCCCC1CCC1

1: F1-C2-C3-C4 63°; C2-C3-C4-C5 -179°; C3-C4-C5-C6 172°, 0.00
2: F1-C2-C3-C4 -63°; C2-C3-C4-C5 179°; C3-C4-C5-C6 -75°, 3.23
3: F1-C2-C3-C4 -177°; C2-C3-C4-C5 -66°; C3-C4-C5-C6 -167°, 3.35
4: F1-C2-C3-C4 -74°; C2-C3-C4-C5 67°; C3-C4-C5-C6 -84°, 7.48
5: F1-C2-C3-C4 -73°; C2-C3-C4-C5 62°; C3-C4-C5-C6 -88°, 11.33

FCCC[C@@H]1CO1

1: F1-C2-C3-C4 -60°; C2-C3-C4-C5 -178°; C3-C4-C5-C6 142°, 0.00
2: F1-C2-C3-C4 58°; C2-C3-C4-C5 63°; C3-C4-C5-C6 134°, 1.55
3: F1-C2-C3-C4 -178°; C2-C3-C4-C5 -63°; C3-C4-C5-C6 149°, 1.85
4: F1-C2-C3-C4 -178°; C2-C3-C4-C5 -178°; C3-C4-C5-C6 -93°, 4.51
5: F1-C2-C3-C4 -62°; C2-C3-C4-C5 80°; C3-C4-C5-C6 142°, 4.74